Calculated positions (Å), a relaxed molecule. Atoms in no particular order

atom x y z
C1 0.030 1.060 0.451
N2 -0.912 0.011 -1.465
C3 1.143 -1.316 0.922
N4 -2.746 -0.163 -2.950
H5 0.365 -1.749 0.296
N6 -1.907 -0.027 -2.205
H7 -1.932 1.442 -0.240
C8 -1.001 0.907 -0.380
H9 -0.008 1.736 1.294
O10 2.522 0.923 1.201
H11 2.035 -1.938 0.909
S12 1.614 0.277 0.228
H13 0.797 -1.163 1.942

SMILES: C[S@](=O)/C=C\N=[N+]=[N-]